Computed conformers of CN(C)C/C=C\CS(C)(=O)=O (isolated molecules, atoms numbered as in the SMILES, hydrogens last, from a machine-learned potential, ±0.4 kJ/mol)

| conformer | shape | energy above the lowest (kJ/mol) |
| --- | --- | --- |
| 1 | C1-N2-C4-C5 173°; N2-C4-C5-C6 -69°; C5-C6-C7-S8 122°; C6-C7-S8-C9 -63° | 0.0 |
| 2 | C1-N2-C4-C5 -70°; N2-C4-C5-C6 -25°; C5-C6-C7-S8 -101°; C6-C7-S8-C9 66° | 4.1 |
| 3 | C1-N2-C4-C5 -168°; N2-C4-C5-C6 -123°; C5-C6-C7-S8 -108°; C6-C7-S8-C9 65° | 4.2 |
| 4 | C1-N2-C4-C5 -171°; N2-C4-C5-C6 -138°; C5-C6-C7-S8 123°; C6-C7-S8-C9 -64° | 4.2 |